**Calculated conformers (gas phase, atoms numbered as in the SMILES, hydrogens last, ±0.4 kJ/mol)**

C[Si](C)(C)Cc1nnc(C(F)(F)F)c(S)n1

| conformer | shape | energy above the lowest (kJ/mol) |
| --- | --- | --- |
| 1 | C1-Si2-C5-C6 -179°; Si2-C5-C6-N7 -90°; N8-C9-C10-F11 -121°; C9-C14-S15-H28 -179° | 0.00 |
| 2 | C1-Si2-C5-C6 67°; Si2-C5-C6-N7 -88°; N8-C9-C10-F11 -125°; C9-C14-S15-H28 178° | 0.05 |
| 3 | C1-Si2-C5-C6 178°; Si2-C5-C6-N7 -90°; N8-C9-C10-F11 6°; C9-C14-S15-H28 -177° | 0.07 |
| 4 | C1-Si2-C5-C6 -60°; Si2-C5-C6-N7 -91°; N8-C9-C10-F11 -1°; C9-C14-S15-H28 1° | 1.77 |

C#CN1[C@H](B(O)O)[C@H](S)[C@]1(OCC)C(C)(C)CCl

| conformer | shape | energy above the lowest (kJ/mol) |
| --- | --- | --- |
| 1 | N3-C4-B5-O6 35°; C4-B5-O6-H21 -6°; C4-B5-O7-H22 13°; C4-C8-S9-H24 114°; C8-C10-O11-C12 48° | 0.00 |
| 2 | N3-C4-B5-O6 -134°; C4-B5-O6-H21 9°; C4-B5-O7-H22 179°; C4-C8-S9-H24 101°; C8-C10-O11-C12 43° | 2.34 |
| 3 | N3-C4-B5-O6 -7°; C4-B5-O6-H21 -179°; C4-B5-O7-H22 176°; C4-C8-S9-H24 90°; C8-C10-O11-C12 48° | 9.38 |
| 4 | N3-C4-B5-O6 172°; C4-B5-O6-H21 176°; C4-B5-O7-H22 -179°; C4-C8-S9-H24 87°; C8-C10-O11-C12 47° | 9.99 |
| 5 | N3-C4-B5-O6 172°; C4-B5-O6-H21 177°; C4-B5-O7-H22 -179°; C4-C8-S9-H24 76°; C8-C10-O11-C12 46° | 10.83 |